## Computed bond strengths (isolated molecules, 298.15 K, machine-learned potential, ±0.6 kcal/mol)

### CP(C)(=O)c1cccc(O)c1

| bond | radicals formed | bond dissociation enthalpy (kcal/mol) |
| --- | --- | --- |
| C-P | methyl radical, [CH3] + C[P](=O)c1cccc(O)c1 | 85.5 |
| O-H | CP(C)(=O)c1cccc([O])c1 + hydrogen atom, [H] | 89.0 |
| C-P | C[P](C)=O + Oc1c[c]ccc1 | 97.9 |
| C-H | [CH2]P(C)(=O)c1cccc(O)c1 + hydrogen atom, [H] | 102.9 |
| C-O | CP(C)(=O)c1c[c]ccc1 + hydroxyl radical, [OH] | 112.2 |
| C-H | CP(C)(=O)c1[c]ccc(O)c1 + hydrogen atom, [H] | 112.6 |
| C-H | CP(C)(=O)c1c[c]cc(O)c1 + hydrogen atom, [H] | 112.7 |
| C-H | CP(C)(=O)c1[c]c(O)ccc1 + hydrogen atom, [H] | 113.1 |
| C-H | CP(C)(=O)c1cc[c]c(O)c1 + hydrogen atom, [H] | 114.1 |

### C#Cc1ccc2cccnc2c1

| bond | radicals formed | bond dissociation enthalpy (kcal/mol) |
| --- | --- | --- |
| C-H | C#Cc1ccc2cc[c]nc2c1 + hydrogen atom, [H] | 106.3 |
| C-H | C#Cc1ccc2[c]ccnc2c1 + hydrogen atom, [H] | 112.5 |
| C-H | C#Cc1c[c]c2cccnc2c1 + hydrogen atom, [H] | 113.0 |
| C-H | C#Cc1ccc2c[c]cnc2c1 + hydrogen atom, [H] | 113.4 |
| C-H | C#Cc1[c]cc2cccnc2c1 + hydrogen atom, [H] | 114.3 |
| C-H | C#Cc1[c]c2ncccc2cc1 + hydrogen atom, [H] | 116.3 |
| C-H | [C]#Cc1ccc2cccnc2c1 + hydrogen atom, [H] | 131.0 |
| C-C | [C]#C + [c]1ccc2cccnc2c1 | 139.6 |

### CC(=O)Oc1cccc(C(=O)NCC(C)(C)C)c1

| bond | radicals formed | bond dissociation enthalpy (kcal/mol) |
| --- | --- | --- |
| C-O | acetyl radical, C[C]=O + CC(C)(C)CNC(=O)c1cccc([O])c1 | 76.8 |
| C-C | [CH2]NC(=O)c1cccc(OC(C)=O)c1 + tert-butyl radical, C[C](C)C | 81.3 |
| C-C | C[C](C)CNC(=O)c1cccc(OC(C)=O)c1 + methyl radical, [CH3] | 88.3 |
| C-H | CC(=O)Oc1cccc(C(=O)N[CH]C(C)(C)C)c1 + hydrogen atom, [H] | 94.0 |
| C-C | methyl radical, [CH3] + CC(C)(C)CNC(=O)c1cccc(O[C]=O)c1 | 95.3 |
| C-N | CC(=O)Oc1cccc(C([NH])=O)c1 + [CH2]C(C)(C)C | 96.8 |
| C-N | CC(=O)Oc1cccc([C]=O)c1 + CC(C)(C)C[NH] | 97.3 |
| C-H | [CH2]C(=O)Oc1cccc(C(=O)NCC(C)(C)C)c1 + hydrogen atom, [H] | 98.4 |
| C-O | CC([O])=O + CC(C)(C)CNC(=O)c1c[c]ccc1 | 100.5 |
| C-C | CC(=O)Oc1c[c]ccc1 + CC(C)(C)CN[C]=O | 101.8 |
| C-H | [CH2]C(C)(C)CNC(=O)c1cccc(OC(C)=O)c1 + hydrogen atom, [H] | 102.2 |
| N-H | CC(=O)Oc1cccc(C(=O)[N]CC(C)(C)C)c1 + hydrogen atom, [H] | 106.2 |
| C-H | CC(=O)Oc1[c]c(C(=O)NCC(C)(C)C)ccc1 + hydrogen atom, [H] | 110.5 |
| C-H | CC(=O)Oc1cc[c]c(C(=O)NCC(C)(C)C)c1 + hydrogen atom, [H] | 111.8 |
| C-H | CC(=O)Oc1c[c]cc(C(=O)NCC(C)(C)C)c1 + hydrogen atom, [H] | 113.0 |
| C-H | CC(=O)Oc1[c]ccc(C(=O)NCC(C)(C)C)c1 + hydrogen atom, [H] | 114.9 |

### C=CCC(Cl)CCc1ccccc1

| bond | radicals formed | bond dissociation enthalpy (kcal/mol) |
| --- | --- | --- |
| C-C | allyl radical, [CH2]C=C + Cl[CH]CCc1ccccc1 | 74.2 |
| C-C | [CH2]C(Cl)CC=C + benzyl radical, [CH2]c1ccccc1 | 78.4 |
| C-H | C=C[CH]C(Cl)CCc1ccccc1 + hydrogen atom, [H] | 86.0 |
| C-Cl | C=CC[CH]CCc1ccccc1 + chlorine atom, [Cl] | 86.8 |
| C-H | C=CCC(Cl)C[CH]c1ccccc1 + hydrogen atom, [H] | 88.6 |
| C-C | C=CC[CH]Cl + [CH2]Cc1ccccc1 | 90.2 |
| C-H | C=CC[C](Cl)CCc1ccccc1 + hydrogen atom, [H] | 95.6 |
| C-H | C=CCC(Cl)[CH]Cc1ccccc1 + hydrogen atom, [H] | 99.3 |
| C-C | vinyl radical, [CH]=C + [CH2]C(Cl)CCc1ccccc1 | 100.2 |
| C-C | [CH2]CC(Cl)CC=C + phenyl radical, [c]1ccccc1 | 103.9 |
| C-H | C=[C]CC(Cl)CCc1ccccc1 + hydrogen atom, [H] | 107.8 |
| C-H | [CH]=CCC(Cl)CCc1ccccc1 + hydrogen atom, [H] | 111.2 |
| C-H | C=CCC(Cl)CCc1[c]cccc1 + hydrogen atom, [H] | 112.3 |
| C-H | C=CCC(Cl)CCc1c[c]ccc1 + hydrogen atom, [H] | 112.4 |
| C-H | C=CCC(Cl)CCc1cc[c]cc1 + hydrogen atom, [H] | 112.8 |